**Reaction enthalpies from bond strengths, calculated (gas phase, 298.15 K, bond dissociation enthalpies in kcal/mol, ±0.6 kcal/mol)**

CC(=O)c1ccc2ccc(CO)nc2c1 + O → CC(=O)c1ccc2ccc(C(O)O)nc2c1 + [H][H]
Broken: C-H in CC(=O)c1ccc2ccc(CO)nc2c1 78.8, O-H in O 118.6
Formed: C-O in CC(=O)c1ccc2ccc(C(O)O)nc2c1 81.4, H-H in [H][H] 104.1
ΔH = 197.4 - 185.5 = 11.9 kcal/mol

CC(=O)c1ccc2ccc(N)nc2c1 + C → CC + Nc1ccc2ccc(C=O)cc2n1
Broken: C-C in CC(=O)c1ccc2ccc(N)nc2c1 85.2, C-H in C 104.7
Formed: C-C in CC 90.0, C-H in Nc1ccc2ccc(C=O)cc2n1 91.2
ΔH = 189.9 - 181.2 = 8.7 kcal/mol

CC(=O)c1ccc2ccc(S(C)(=O)=O)cc2n1 + [H][H] → CC=O + CS(=O)(=O)c1ccc2cccnc2c1
Broken: C-C in CC(=O)c1ccc2ccc(S(C)(=O)=O)cc2n1 93.2, H-H in [H][H] 104.1
Formed: C-H in CC=O 89.1, C-H in CS(=O)(=O)c1ccc2cccnc2c1 106.6
ΔH = 197.3 - 195.7 = 1.6 kcal/mol

CC(=O)c1ccc2ccc(S)cc2n1 + CCl → C + CC(=O)c1ccc2c(Cl)cc(S)cc2n1
Broken: H-C in CC(=O)c1ccc2ccc(S)cc2n1 113.2, C-Cl in CCl 83.6
Formed: H-C in C 104.7, C-Cl in CC(=O)c1ccc2c(Cl)cc(S)cc2n1 96.4
ΔH = 196.8 - 201.1 = -4.3 kcal/mol